Tautomeric equilibria (computed, gas phase, 298.15 K, ±3 kJ/mol):

tautomer A                        tautomer B                        ΔH (A to B) (kJ/mol)  ΔG (A to B) (kJ/mol)
NC(=O)c1sc2cccc(Br)c2c1OC(F)(F)F  N=C(O)c1sc2cccc(Br)c2c1OC(F)(F)F  53                    54